**Computed bonds broken and formed (isolated molecules, 298.15 K, bond dissociation enthalpies in kJ/mol, ±2 kJ/mol)**

Cc1nc2nsnc2cc1[N+](=O)[O-] + hydrogen, [H][H] -> methane, C + O=[N+]([O-])c1cnc2nsnc2c1
Broken: C-C in Cc1nc2nsnc2cc1[N+](=O)[O-] 418, H-H in hydrogen, [H][H] 435
Formed: C-H in methane, C 438, C-H in O=[N+]([O-])c1cnc2nsnc2c1 455
ΔH = 853 - 893 = -40 kJ/mol